Acidities (computed, isolated molecules, 298.15 K, ±0.5 kcal/mol)

**CC(=O)C1CSCS1**

| ion formed | atom | deprotonation enthalpy (kcal/mol) |
| --- | --- | --- |
| CC(=O)[C-]1CSCS1 | C | 349.4 |
| [CH2-]C(=O)C1CSCS1 | C | 358.0 |

**CC(=O)OC1CSCS1**

| ion formed | atom | deprotonation enthalpy (kcal/mol) |
| --- | --- | --- |
| [CH2-]C(=O)OC1CSCS1 | C | 362.2 |

**COC(=O)C1CSCS1**

| ion formed | atom | deprotonation enthalpy (kcal/mol) |
| --- | --- | --- |
| COC(=O)[C-]1CSCS1 | C | 353.0 |

**CS(=O)C1CSCS1**

| ion formed | atom | deprotonation enthalpy (kcal/mol) |
| --- | --- | --- |
| CS(=O)[C-]1CSCS1 | C | 356.9 |
| [CH2-]S(=O)C1CSCS1 | C | 367.6 |

**NC(=O)C1CSCS1**

| ion formed | atom | deprotonation enthalpy (kcal/mol) |
| --- | --- | --- |
| [NH-]C(=O)C1CSCS1 | N | 352.5 |
| NC(=O)[C-]1CSCS1 | C | 355.4 |

**O=CC1CSCS1**

| ion formed | atom | deprotonation enthalpy (kcal/mol) |
| --- | --- | --- |
| O=C[C-]1CSCS1 | C | 345.7 |